Isomers, computed (isolated molecules, 298.15 K):

C9H14N2O3 (±0.2 kcal/mol)

isomer	ΔH relative to the lowest isomer listed (kcal/mol)
C=C[C@@H](NC(C)=O)O/C=C/NC(C)=O	2.4
C=C[C@@H](NC(C)=O)O/C=C\NC(C)=O	0.0

C12H15N3O (±0.3 kcal/mol)

isomer	ΔH relative to the lowest isomer listed (kcal/mol)
CC(C)(C/C=N\O)c1ccc2c[nH]nc2c1	0.4
CC(C)(C/C=N/O)c1ccc2c[nH]nc2c1	0.0

C12H8N4O2S (±0.8 kcal/mol)

isomer	ΔH relative to the lowest isomer listed (kcal/mol)
O=[N+]([O-])c1ccncc1/N=N/c1cccc2c1SC2	85.1
C#Cc1c(S(C)(=O)=O)ccc2cc3nn[nH]c3nc12	34.7
O=S(=O)(c1ccccn1)c1nnnc2ccccc12	29.8
Cc1ccc2nnsc2c1OC(=O)c1cccnn1	7.3
O=C(Oc1c2c(nc3cnsc13)CC2)c1ccn[nH]1	0.0